## Computed electron affinities of radicals (isolated molecules, 298.15 K, ±0.02 eV)

radical: anion; electron affinity (eV)
CC(C)(N)C[S]: CC(C)(N)C[S-]; 2.233
CC(C)([NH])CS(C)(=O)=O: CC(C)([NH-])CS(C)(=O)=O; 1.660
CC(C)(N)[CH]S(C)(=O)=O: CC(C)(N)[CH-]S(C)(=O)=O; 2.139
[CH2]S(=O)(=O)CC(C)(C)N: [CH2-]S(=O)(=O)CC(C)(C)N; 2.346